Geometry of Nc1cccc(C(=O)NCF)c1, C8H9FN2O, calculated (isolated molecules, Å, at the energy minimum):

Rotational constants (GHz): 2.388, 0.455, 0.394

21
C8H9FN2O
C 3.7437 -0.2404 0.5399
F 4.0797 -1.4905 1.0466
H 2.2824 -0.6260 -0.9084
C -2.5135 -0.2839 -1.0120
C 1.3505 0.1472 0.7517
H -0.7959 1.5310 1.2844
H -3.1687 1.9893 1.2437
H 4.4684 -0.0131 -0.2366
H 3.7849 0.4706 1.3579
C -0.2182 -1.0178 -0.8677
C -1.4920 -1.1316 -1.4138
H 0.5529 -1.7148 -1.1641
O 1.4697 0.6465 1.8527
C -2.2824 0.6893 -0.0351
H -4.2253 1.2242 0.2094
H -3.4979 -0.3749 -1.4524
C 0.0191 -0.0414 0.0991
N -3.2911 1.5754 0.3350
C -1.0081 0.7969 0.5183
N 2.4360 -0.2439 0.0057
H -1.6940 -1.8923 -2.1542